One bond to hydrogen stretched or pressed: computed positions (Å) and forces (eV/Å, ±0.009); atoms in the order of the SMILES, hydrogens last

molecule	bond	relaxed length (Å)	length (Å)	force on H, away from its neighbour (eV/Å)	energy above the relaxed shape (eV)
CC(C)(C)[C@H](O)/C=C/C(=O)C1CCC1	C1–H17	1.089	1.002	3.703	0.147

## CC(C)(C)[C@H](O)/C=C/C(=O)C1CCC1

C1: at (1.520, 0.169, 2.182); force (-0.424, -3.379, -0.723)
C2: at (2.307, -0.210, 0.929); force (-0.031, -0.097, -0.041)
C3: at (3.799, -0.011, 1.185); force (0.008, -0.034, 0.020)
C4: at (2.046, -1.672, 0.575); force (0.041, 0.012, -0.003)
C5: at (1.901, 0.671, -0.266); force (-0.010, 0.012, 0.013)
O6: at (2.222, 2.022, 0.065); force (-0.004, 0.015, -0.001)
C7: at (0.448, 0.579, -0.616); force (0.009, -0.025, -0.034)
C8: at (-0.012, 0.040, -1.751); force (0.033, 0.005, 0.016)
C9: at (-1.447, -0.072, -2.099); force (-0.037, -0.015, -0.038)
O10: at (-1.774, -0.624, -3.134); force (0.014, 0.015, 0.026)
C11: at (-2.472, 0.463, -1.135); force (0.018, 0.021, 0.025)
C12: at (-3.958, 0.284, -1.491); force (-0.011, -0.007, -0.002)
C13: at (-4.231, -0.066, -0.011); force (-0.026, -0.012, -0.009)
C14: at (-2.728, -0.370, 0.155); force (0.023, 0.000, 0.013)
H15: at (1.880, -0.413, 3.030); force (-0.008, -0.065, -0.012)
H16: at (0.456, -0.043, 2.068); force (0.012, -0.065, -0.014)
H17: at (1.631, 1.142, 2.395); force (0.421, 3.596, 0.779)
H18: at (4.127, -0.666, 1.993); force (-0.011, 0.015, -0.014)
H19: at (4.381, -0.258, 0.295); force (0.003, 0.004, -0.007)
H20: at (4.017, 1.018, 1.460); force (0.010, 0.022, 0.005)
H21: at (0.987, -1.864, 0.410); force (-0.015, -0.001, 0.001)
H22: at (2.589, -1.961, -0.327); force (-0.002, -0.004, -0.001)
H23: at (2.384, -2.313, 1.389); force (-0.003, 0.000, -0.004)
H24: at (2.495, 0.347, -1.128); force (0.006, -0.008, -0.013)
H25: at (1.987, 2.573, -0.685); force (0.007, -0.015, 0.015)
H26: at (-0.239, 0.999, 0.109); force (-0.013, 0.009, 0.014)
H27: at (0.668, -0.379, -2.485); force (-0.011, 0.007, 0.011)
H28: at (-2.240, 1.497, -0.875); force (-0.002, -0.013, -0.004)
H29: at (-4.080, -0.576, -2.145); force (-0.001, -0.001, 0.003)
H30: at (-4.477, 1.137, -1.920); force (0.001, 0.000, 0.006)
H31: at (-4.932, -0.871, 0.197); force (0.015, 0.017, -0.004)
H32: at (-4.519, 0.814, 0.562); force (0.001, -0.001, -0.001)
H33: at (-2.235, -0.049, 1.072); force (-0.009, -0.006, -0.021)
H34: at (-2.508, -1.423, -0.019); force (-0.001, 0.000, -0.002)